**Computed reaction thermochemistry (gas phase, 298.15 K, from a machine-learned potential, ±0.7 kcal/mol)**

reaction: ΔH (kcal/mol)
CCCNS(=O)(=O)CSC + ClCl ⇌ CSCS(=O)(=O)NCC(C)Cl + Cl: -31.6
CCCNS(=O)(=O)C[N+](=O)[O-] + ClCl ⇌ CCC(Cl)NS(=O)(=O)C[N+](=O)[O-] + Cl: -32.6